Tautomeric equilibria (calculated, isolated molecules, 298.15 K, machine-learned potential, ±0.5 kcal/mol)

tautomer A: tautomer B; ΔH (A to B) (kcal/mol); ΔG (A to B) (kcal/mol)
COCC=CC(=O)CC(C)C: COCC=CC(O)=CC(C)C; 9.5; 9.4